Enthalpies of isomers (calculated, gas phase, 298.15 K)

C13H14FNO2 (±0.012 eV):

isomer,enthalpy above the lowest of these (eV)
C=C[C@@H](O/C=C/NC(C)=O)c1ccc(F)cc1,0.165
C=C[C@@H](O/C=C\NC(C)=O)c1ccc(F)cc1,0.000

C12H10N2 (±0.01 eV):

isomer,enthalpy above the lowest of these (eV)
C(=N\c1ccccn1)/c1ccccc1,0.000
C(=N/c1ccccn1)/c1ccccc1,0.282

C4H9FNP (±0.014 eV):

isomer,enthalpy above the lowest of these (eV)
CP(C)C(=N)CF,0.000
CP(C)[C@@H]1C[N@@]1F,2.383

C6H11NO5 (±0.01 eV):

isomer,enthalpy above the lowest of these (eV)
CC(=O)C[C@@H](O)[C@H](O)C[N+](=O)[O-],0.046
CC(=O)C[C@@H](O)[C@@H](O)C[N+](=O)[O-],0.000

C6H4O2 (±0.016 eV):

isomer,enthalpy above the lowest of these (eV)
C#CC=C=CC(=O)O,2.079
C#CC(=C=O)CC=O,2.133
C#CCC#CC(=O)O,2.294
O=C1C=CC(=O)C=C1,0.000
C#Cc1ccc(O)o1,1.519
C#CC(=O)C(=O)C=C,2.088

C7H8N2OS (±0.02 eV):

isomer,enthalpy above the lowest of these (eV)
CSc1ccncc1C(N)=O,0.000
CC(=O)Nc1cnccc1S,0.002

C7H7NO3 (±0.009 eV):

isomer,enthalpy above the lowest of these (eV)
C#C[C@@H]1C[C@@H](C(N)=O)C(=O)O1,0.000
C#C[C@@H]1C[C@H](C(N)=O)C(=O)O1,0.025

C19H27NO3S (±0.04 eV):

isomer,enthalpy above the lowest of these (eV)
CCO[C@@]1(OCCCc2ccnc3c2CS[C@@H]2CCCC[C@@H]32)CO1,0.670
CC(C)(CC(=O)C1CCCC1)c1ccc(O)cc1O[C@@H]1CCSN1,0.000